## Geometry, calculated (gas phase, Å, at the energy minimum)

29
C12H15NO
C 0.66 -1.16 0.17
C 1.66 -0.76 -0.73
H -1.28 -0.85 1.08
C -2.33 2.60 -0.01
H -2.93 0.65 0.56
H -1.67 4.02 1.45
C 3.13 -2.53 0.03
H -0.52 0.90 -1.32
H 3.62 -1.10 -1.50
O -3.25 0.95 -1.46
H -3.19 0.02 -1.71
N 4.37 -3.16 -0.00
H 4.36 -4.11 0.32
C -2.45 1.13 -0.30
C 2.14 -2.93 0.94
H 2.33 -3.77 1.59
H -2.64 4.58 -0.65
H -3.19 3.25 -1.82
C -2.74 3.53 -0.88
C 2.87 -1.43 -0.80
C -1.10 0.50 -0.49
H -0.69 2.54 1.38
C 0.94 -2.25 1.00
H 0.19 -2.57 1.71
C -1.71 2.94 1.31
H 1.49 0.08 -1.38
C -0.64 -0.49 0.28
H 4.86 -3.08 -0.88
H -2.28 2.50 2.13
SMILES: C=C(C)[C@@H](O)/C=C/c1ccc(N)cc1

29
C12H15NO
H -0.93 4.52 -1.73
C -0.69 0.21 -2.71
C -0.38 -1.61 -1.07
H -1.03 2.88 0.04
H 0.35 -3.21 0.06
O 2.41 -2.05 1.10
C 1.15 -1.39 0.95
H 2.29 -1.52 3.56
H -0.89 4.11 -3.34
C -0.59 -0.19 -1.38
H -0.84 -2.30 -1.76
C 0.55 -1.29 2.34
C -0.73 0.80 -0.40
C -0.91 2.13 -0.74
C -0.87 1.54 -3.06
H -0.61 -0.53 -3.49
C -0.97 2.52 -2.08
C 1.48 -0.80 3.40
H 2.81 -2.09 0.23
H 0.95 -0.64 4.34
H 1.95 0.14 3.10
C -0.73 -1.57 2.58
H -0.93 1.82 -4.11
N -1.22 3.85 -2.42
H -0.72 0.52 0.65
H -1.15 -1.45 3.57
H -1.39 -1.92 1.79
C 0.31 -2.13 -0.05
H 1.33 -0.37 0.60
SMILES: C=C(C)[C@@H](O)/C=C\c1ccc(N)cc1

21
C8H9N3O
C -2.09 0.51 -1.79
H 0.35 -2.09 0.36
N -1.46 1.59 -1.41
H -1.99 -1.56 -1.33
H -3.41 1.39 -2.96
N -3.23 0.48 -2.57
N -1.56 -0.65 -1.29
H 1.07 -1.42 3.25
C 2.35 -1.05 1.85
H 2.99 -1.68 1.24
H -3.23 -0.24 -3.27
C 1.37 -0.30 0.99
C 0.39 -1.01 0.28
C -0.45 1.12 -0.57
C 1.42 1.10 0.90
C 0.52 1.82 0.12
H 2.18 1.62 1.46
H 0.57 2.90 0.07
H 2.99 -0.33 2.37
O 1.72 -1.93 2.77
C -0.50 -0.28 -0.48
SMILES: Nc1nc2ccc(CO)cc2[nH]1

15
C4H6N2OS2
S -0.77 -1.87 -0.23
C 1.16 0.18 0.58
H -0.47 0.20 -2.14
H 1.50 -0.18 1.53
O -1.54 -1.81 -1.49
N 0.94 1.45 -1.30
C 0.22 -0.40 -0.26
C 1.56 1.33 -0.13
H 2.66 3.25 -0.69
H -1.29 -1.17 1.99
C -1.88 -1.33 1.08
H -2.37 -0.41 0.76
H -2.60 -2.12 1.23
N 0.13 0.38 -1.35
S 2.74 2.51 0.42
SMILES: C[S@@](=O)c1cc(S)n[nH]1